Computed deprotonation enthalpies (isolated molecules, 298.15 K, machine-learned potential, ±0.5 kcal/mol)

**O=C(O)n1ccc(=O)cc1**

ion formed	atom	deprotonation enthalpy (kcal/mol)
O=C([O-])n1ccc(=O)cc1	O	313.3

**CC(=O)Oc1c[nH]c(C(=O)O)n1**

ion formed	atom	deprotonation enthalpy (kcal/mol)
CC(=O)Oc1c[n-]c(C(=O)O)n1	N	328.2
CC(=O)Oc1c[nH]c(C(=O)[O-])n1	O	333.3
[CH2-]C(=O)Oc1c[nH]c(C(=O)O)n1	C	355.1

**CC(=O)CC(=O)C=CCC1CC1**

ion formed	atom	deprotonation enthalpy (kcal/mol)
CC(=O)[CH-]C(=O)C=CCC1CC1	C	339.8
[CH2-]C(=O)CC(=O)C=CCC1CC1	C	356.1

**C=COC(C=Cc1ccc(OC)cc1)[N+](=O)[O-]**

ion formed	atom	deprotonation enthalpy (kcal/mol)
C=CO[C-](C=Cc1ccc(OC)cc1)[N+](=O)[O-]	C	338.1

**CC(C)CN=CCO**

ion formed	atom	deprotonation enthalpy (kcal/mol)
CC(C)CN=CC[O-]	O	374.2

**CN(C)C1CC(CO)CCC1=O**

ion formed	atom	deprotonation enthalpy (kcal/mol)
CN(C)[C-]1CC(CO)CCC1=O	C	361.0
CN(C)C1CC(C[O-])CCC1=O	O	368.3

**Cc1ccc2ccc(S)cc2n1**

ion formed	atom	deprotonation enthalpy (kcal/mol)
Cc1ccc2ccc([S-])cc2n1	S	334.9

**CCC(C=O)Oc1ccccc1**

ion formed	atom	deprotonation enthalpy (kcal/mol)
CC[C-](C=O)Oc1ccccc1	C	356.5